Computed positions (Å), relaxed molecules. Atoms in the order of the SMILES, hydrogens last

atom x y z
C1 0.063 4.527 -0.661
O2 -0.669 3.387 -1.074
C3 -0.143 2.175 -0.778
C4 1.075 1.980 -0.131
C5 1.516 0.683 0.110
C6 0.757 -0.428 -0.250
C7 1.310 -1.763 0.051
N8 0.726 -2.848 0.378
C9 -0.706 -2.880 0.551
C10 -1.054 -3.948 1.561
F11 -0.488 -3.716 2.746
F12 -0.682 -5.165 1.166
F13 -2.382 -3.977 1.750
C14 -0.459 -0.210 -0.914
C15 -0.900 1.072 -1.181
H16 -0.521 5.385 -0.975
H17 1.044 4.558 -1.136
H18 0.182 4.544 0.424
H19 1.685 2.815 0.179
H20 2.470 0.534 0.599
H21 2.396 -1.819 0.011
H22 -1.206 -3.162 -0.378
H23 -1.135 -1.941 0.910
H24 -1.050 -1.046 -1.257
H25 -1.829 1.245 -1.704

Bonds of each atom but hydrogen, with their lengths:
C1: O2 1.416, H16 1.084, H17 1.090, H18 1.092
O2: C1 1.416, C3 1.354
C3: O2 1.354, C4 1.393, C15 1.397
C4: C3 1.393, C5 1.391, H19 1.080
C5: C4 1.391, C6 1.393, H20 1.082
C6: C5 1.393, C7 1.476, C14 1.403
C7: C6 1.476, N8 1.275, H21 1.088
N8: C7 1.275, C9 1.443
C9: N8 1.443, C10 1.511, H22 1.092, H23 1.093
C10: C9 1.511, F11 1.334, F12 1.332, F13 1.342
F11: C10 1.334
F12: C10 1.332
F13: C10 1.342
C14: C6 1.403, C15 1.382, H24 1.080
C15: C3 1.397, C14 1.382, H25 1.080

Double bond: C7=N8
Aromatic bonds: C3:C4, C3:C15, C4:C5, C5:C6, C6:C14, C14:C15

C7=N8 Z: C6 and C9 on the same side

SMILES: COc1ccc(/C=N\CC(F)(F)F)cc1


atom x y z
C1 1.910 -0.402 3.467
O2 1.704 -0.054 2.090
P3 0.224 0.079 1.580
O4 -0.677 -1.004 1.965
O5 -0.178 1.514 2.065
C6 -1.552 1.919 1.927
O7 0.410 0.263 0.029
C8 0.406 -0.902 -0.831
C9 1.485 -0.694 -1.874
C10 0.896 0.388 -2.789
C11 -0.635 0.170 -2.747
C12 -0.882 -0.890 -1.665
C13 -2.107 -0.687 -0.809
O14 -2.812 0.293 -0.864
H15 1.656 0.443 4.103
H16 2.964 -0.638 3.568
H17 1.302 -1.264 3.729
H18 -1.638 2.872 2.435
H19 -2.203 1.180 2.388
H20 -1.807 2.026 0.876
H21 0.521 -1.800 -0.227
H22 1.621 -1.631 -2.417
H23 2.434 -0.418 -1.421
H24 1.144 1.371 -2.396
H25 1.296 0.327 -3.799
H26 -1.027 -0.165 -3.706
H27 -1.163 1.084 -2.486
H28 -0.968 -1.891 -2.102
H29 -2.322 -1.493 -0.090

Bonds of each atom but hydrogen, with their lengths:
C1: O2 1.435, H15 1.088, H16 1.085, H17 1.087
O2: C1 1.435, P3 1.571
P3: O2 1.571, O4 1.460, O5 1.567, O7 1.573
O4: P3 1.460
O5: P3 1.567, C6 1.439
C6: O5 1.439, H18 1.083, H19 1.087, H20 1.087
O7: P3 1.573, C8 1.448
C8: O7 1.448, C9 1.515, C12 1.534, H21 1.088
C9: C8 1.515, C10 1.535, H22 1.091, H23 1.087
C10: C9 1.535, C11 1.547, H24 1.087, H25 1.088
C11: C10 1.547, C12 1.535, H26 1.089, H27 1.087
C12: C8 1.534, C11 1.535, C13 1.508, H28 1.096
C13: C12 1.508, O14 1.208, H29 1.101
O14: C13 1.208

Double bonds: P3=O4, C13=O14

SMILES: COP(=O)(OC)O[C@@H]1CCC[C@@H]1C=O


atom x y z
C1 0.503 1.553 -1.323
C2 0.279 0.056 -1.512
C3 0.990 -0.439 -2.767
C4 0.717 -0.768 -0.300
O5 2.128 -0.684 -0.079
C6 0.109 -0.342 1.027
O7 0.583 -1.195 2.058
C8 -1.402 -0.434 1.045
C9 -1.976 -0.028 2.404
C10 -1.726 1.386 2.682
N11 -1.511 2.509 2.858
H12 -0.123 1.969 -0.534
H13 1.544 1.750 -1.067
H14 0.274 2.087 -2.244
H15 -0.790 -0.130 -1.646
H16 0.590 0.053 -3.653
H17 2.056 -0.210 -2.727
H18 0.871 -1.516 -2.899
H19 0.442 -1.817 -0.468
H20 2.578 -1.176 -0.767
H21 0.421 0.687 1.233
H22 1.539 -1.235 1.952
H23 -1.825 0.203 0.270
H24 -1.697 -1.464 0.838
H25 -1.520 -0.624 3.192
H26 -3.053 -0.193 2.430

Bonds of each atom but hydrogen, with their lengths:
C1: C2 1.525, H12 1.090, H13 1.090, H14 1.089
C2: C1 1.525, C3 1.525, C4 1.530, H15 1.093
C3: C2 1.525, H16 1.090, H17 1.091, H18 1.092
C4: C2 1.530, O5 1.431, C6 1.521, H19 1.097
O5: C4 1.431, H20 0.958
C6: C4 1.521, O7 1.420, C8 1.514, H21 1.095
O7: C6 1.420, H22 0.963
C8: C6 1.514, C9 1.530, H23 1.089, H24 1.091
C9: C8 1.530, C10 1.463, H25 1.088, H26 1.090
C10: C9 1.463, N11 1.157
N11: C10 1.157

Triple bond: C10#N11

C4 [C@@H]: H19, O5, C6 clockwise seen from C2
C6 [C@H]: H21, O7, C8 anticlockwise seen from C4

SMILES: CC(C)[C@@H](O)[C@H](O)CCC#N


atom x y z
C1 -2.782 -0.515 4.393
O2 -3.129 -0.123 3.058
C3 -2.412 -0.711 2.116
O4 -1.554 -1.539 2.296
C5 -2.814 -0.263 0.710
O6 -3.924 0.136 0.470
C7 -1.733 -0.429 -0.326
C8 -0.564 0.483 0.010
O9 -0.651 1.235 0.965
C10 0.637 0.438 -0.847
C11 0.750 -0.426 -1.937
C12 1.893 -0.440 -2.718
C13 2.958 0.417 -2.424
N14 4.080 0.446 -3.231
C15 2.846 1.290 -1.333
C16 1.703 1.296 -0.558
H17 -1.733 -0.302 4.581
H18 -2.965 -1.578 4.529
H19 -3.419 0.073 5.041
H20 -1.394 -1.466 -0.336
H21 -2.143 -0.178 -1.303
H22 -0.058 -1.100 -2.187
H23 1.966 -1.112 -3.562
H24 4.912 0.825 -2.812
H25 4.255 -0.382 -3.773
H26 3.663 1.961 -1.102
H27 1.613 1.964 0.285

Bonds of each atom but hydrogen, with their lengths:
C1: O2 1.434, H17 1.087, H18 1.087, H19 1.082
O2: C1 1.434, C3 1.322
C3: O2 1.322, O4 1.206, C5 1.529
O4: C3 1.206
C5: C3 1.529, O6 1.204, C7 1.506
O6: C5 1.204
C7: C5 1.506, C8 1.520, H20 1.091, H21 1.089
C8: C7 1.520, O9 1.219, C10 1.476
O9: C8 1.219
C10: C8 1.476, C11 1.395, C16 1.399
C11: C10 1.395, C12 1.384, H22 1.081
C12: C11 1.384, C13 1.398, H23 1.081
C13: C12 1.398, N14 1.382, C15 1.402
N14: C13 1.382, H24 1.006, H25 1.005
C15: C13 1.402, C16 1.381, H26 1.082
C16: C10 1.399, C15 1.381, H27 1.079

Double bonds: C3=O4, C5=O6, C8=O9
Aromatic bonds: C10:C11, C10:C16, C11:C12, C12:C13, C13:C15, C15:C16

SMILES: COC(=O)C(=O)CC(=O)c1ccc(N)cc1


atom x y z
C1 2.794 4.338 1.617
C2 1.982 3.981 0.624
C3 2.307 2.928 -0.397
C4 1.364 1.766 -0.302
C5 0.526 1.405 -1.281
C6 -0.434 0.297 -1.239
C7 -1.037 -0.124 -2.430
C8 -1.941 -1.176 -2.435
C9 -2.264 -1.825 -1.249
C10 -1.688 -1.413 -0.048
C11 -2.010 -2.107 1.254
C12 -0.758 -2.771 1.800
C13 -0.338 -4.056 1.136
O14 -0.124 -2.270 2.702
C15 -0.780 -0.357 -0.054
H16 3.770 3.885 1.733
H17 2.507 5.093 2.335
H18 1.006 4.446 0.535
H19 3.334 2.589 -0.239
H20 2.250 3.353 -1.401
H21 1.376 1.220 0.635
H22 0.555 1.962 -2.214
H23 -0.787 0.379 -3.355
H24 -2.398 -1.491 -3.363
H25 -2.973 -2.643 -1.251
H26 -2.784 -2.858 1.085
H27 -2.360 -1.394 1.997
H28 -0.344 -3.937 0.053
H29 -1.056 -4.838 1.383
H30 0.650 -4.347 1.479
H31 -0.346 -0.041 0.887

Bonds of each atom but hydrogen, with their lengths:
C1: C2 1.331, H16 1.082, H17 1.081
C2: C1 1.331, C3 1.502, H18 1.085
C3: C2 1.502, C4 1.500, H19 1.093, H20 1.092
C4: C3 1.500, C5 1.338, H21 1.085
C5: C4 1.338, C6 1.467, H22 1.087
C6: C5 1.467, C7 1.400, C15 1.397
C7: C6 1.400, C8 1.387, H23 1.082
C8: C7 1.387, C9 1.390, H24 1.081
C9: C8 1.390, C10 1.394, H25 1.083
C10: C9 1.394, C11 1.510, C15 1.393
C11: C10 1.510, C12 1.519, H26 1.092, H27 1.088
C12: C11 1.519, C13 1.506, O14 1.211
C13: C12 1.506, H28 1.090, H29 1.090, H30 1.086
O14: C12 1.211
C15: C6 1.397, C10 1.393, H31 1.083

Double bonds: C1=C2, C4=C5, C12=O14
Aromatic bonds: C6:C7, C6:C15, C7:C8, C8:C9, C9:C10, C10:C15

C4=C5 E: C3 and C6 on opposite sides

SMILES: C=CC/C=C/c1cccc(CC(C)=O)c1


atom x y z
C1 0.121 -1.755 -2.119
C2 -0.301 -1.137 -1.014
C3 0.588 -0.834 0.120
C4 0.069 -0.843 1.525
C5 0.449 0.470 0.911
C6 -0.646 1.412 0.549
N7 -0.240 2.692 0.318
O8 -1.815 1.082 0.476
H9 1.153 -2.058 -2.237
H10 -0.557 -1.974 -2.930
H11 -1.336 -0.839 -0.914
H12 1.614 -1.149 -0.012
H13 0.704 -1.236 2.303
H14 -0.993 -0.996 1.644
H15 1.380 0.923 1.222
H16 0.731 2.908 0.203
H17 -0.922 3.333 -0.046

Bonds of each atom but hydrogen, with their lengths:
C1: C2 1.335, H9 1.082, H10 1.080
C2: C1 1.335, C3 1.472, H11 1.082
C3: C2 1.472, C4 1.498, C5 1.531, H12 1.081
C4: C3 1.498, C5 1.498, H13 1.078, H14 1.080
C5: C3 1.531, C4 1.498, C6 1.489, H15 1.081
C6: C5 1.489, N7 1.363, O8 1.217
N7: C6 1.363, H16 1.001, H17 1.004
O8: C6 1.217

Double bonds: C1=C2, C6=O8

SMILES: C=C[C@@H]1C[C@@H]1C(N)=O


atom x y z
C1 1.046 0.547 2.646
C2 -0.093 0.509 1.951
C3 -1.209 1.480 2.193
C4 -0.316 -0.519 0.859
C5 0.247 -1.867 1.231
C6 0.928 -2.659 0.400
C7 1.174 -2.319 -1.040
C8 0.260 -1.190 -1.494
C9 0.282 -0.047 -0.477
N10 -0.337 1.201 -0.929
C11 -1.653 1.030 -1.517
C12 0.523 1.942 -1.830
H13 1.211 1.298 3.406
H14 1.838 -0.168 2.469
H15 -1.442 2.013 1.272
H16 -0.948 2.200 2.967
H17 -2.111 0.949 2.506
H18 -1.399 -0.631 0.730
H19 0.090 -2.183 2.256
H20 1.319 -3.600 0.770
H21 2.222 -2.033 -1.176
H22 1.021 -3.206 -1.658
H23 -0.760 -1.571 -1.588
H24 0.564 -0.829 -2.479
H25 1.329 0.199 -0.270
H26 -2.102 2.011 -1.668
H27 -1.632 0.516 -2.489
H28 -2.301 0.466 -0.847
H29 0.064 2.906 -2.051
H30 1.484 2.124 -1.352
H31 0.700 1.431 -2.789

Bonds of each atom but hydrogen, with their lengths:
C1: C2 1.335, H13 1.081, H14 1.082
C2: C1 1.335, C3 1.499, C4 1.516
C3: C2 1.499, H15 1.089, H16 1.089, H17 1.092
C4: C2 1.516, C5 1.507, C9 1.538, H18 1.096
C5: C4 1.507, C6 1.335, H19 1.084
C6: C5 1.335, C7 1.500, H20 1.084
C7: C6 1.500, C8 1.522, H21 1.095, H22 1.092
C8: C7 1.522, C9 1.530, H23 1.093, H24 1.092
C9: C4 1.538, C8 1.530, N10 1.465, H25 1.095
N10: C9 1.465, C11 1.451, C12 1.449
C11: N10 1.451, H26 1.089, H27 1.100, H28 1.089
C12: N10 1.449, H29 1.090, H30 1.089, H31 1.101

Double bonds: C1=C2, C5=C6

SMILES: C=C(C)[C@@H]1C=CCC[C@H]1N(C)C